# Electron affinities of radicals (computed, gas phase, 298.15 K, ±0.02 eV)

{"radical": "CN(C)COC(=O)[CH]N", "anion": "CN(C)COC(=O)[CH-]N", "electron_affinity_ev": 1.031}
{"radical": "CN(C)COC(=O)C[NH]", "anion": "CN(C)COC(=O)C[NH-]", "electron_affinity_ev": 1.206}
{"radical": "CN(C)[CH]C(=O)OCN(C)C", "anion": "CN(C)[CH-]C(=O)OCN(C)C", "electron_affinity_ev": 1.166}
{"radical": "CN(C)COC(=O)CO[O]", "anion": "CN(C)COC(=O)CO[O-]", "electron_affinity_ev": 1.917}
{"radical": "CN(C)COC(=O)[CH]S", "anion": "CN(C)COC(=O)[CH-]S", "electron_affinity_ev": 1.705}
{"radical": "CN(C)COC(=O)C[S]", "anion": "CN(C)COC(=O)C[S-]", "electron_affinity_ev": 2.508}
{"radical": "CN(C)COC(=O)[CH]S(C)(=O)=O", "anion": "CN(C)COC(=O)[CH-]S(C)(=O)=O", "electron_affinity_ev": 3.207}
{"radical": "[CH2]S(=O)(=O)CC(=O)OCN(C)C", "anion": "[CH2-]S(=O)(=O)CC(=O)OCN(C)C", "electron_affinity_ev": 2.537}
{"radical": "COC(=O)[CH]C(=O)OCC(=O)O", "anion": "COC(=O)[CH-]C(=O)OCC(=O)O", "electron_affinity_ev": 3.539}
{"radical": "COC(=O)CC(=O)O[CH]C(=O)O", "anion": "COC(=O)CC(=O)O[CH-]C(=O)O", "electron_affinity_ev": 2.035}
{"radical": "COC(=O)CC(=O)OCC([O])=O", "anion": "COC(=O)CC(=O)OCC(=O)[O-]", "electron_affinity_ev": 3.975}
{"radical": "COC(=O)[CH]C(=O)OCC(C)(C)C", "anion": "COC(=O)[CH-]C(=O)OCC(C)(C)C", "electron_affinity_ev": 2.811}